## Geometry and vibrations, calculated (gas phase, Å, at the energy minimum)

### COC(=O)c1noc(CN)c1OC, C7H10N2O4

Vibrational wavenumbers, cm⁻¹: 30, 42, 68, 106, 126, 141, 158, 162, 180, 216, 250, 275, 312, 347, 389, 391, 511, 570, 642, 689, 695, 767, 810, 828, 874, 900, 980, 987, 1040, 1051, 1110, 1139, 1183, 1185, 1207, 1221, 1242, 1291, 1349, 1384, 1401, 1462, 1478, 1481, 1490, 1498, 1498, 1507, 1519, 1522, 1666, 1675, 1783, 3035, 3069, 3069, 3121, 3127, 3152, 3166, 3188, 3504, 3590
Zero-point energy: 112.7 kcal/mol
Entropy at 298.15 K (vibrations below 60 cm^-1 counted as 60): 487.2 J/(mol K)
Rotational constants (GHz): 1.453, 0.503, 0.397

23
COC(=O)c1noc(CN)c1OC C7H10N2O4
C 0.124 -2.739 -3.296
O 0.623 -2.134 -2.097
C -0.204 -1.250 -1.546
O -1.282 -0.946 -1.997
C 0.344 -0.664 -0.301
N 1.379 -1.203 0.300
O 1.619 -0.418 1.412
C 0.722 0.588 1.466
C 0.866 1.593 2.554
N 1.989 2.513 2.400
C -0.122 0.488 0.405
O -1.095 1.368 0.080
C -2.421 0.883 0.310
H 0.894 -3.434 -3.608
H -0.808 -3.260 -3.096
H -0.045 -1.982 -4.057
H 0.973 1.076 3.507
H -0.056 2.170 2.594
H 2.857 1.995 2.356
H 1.904 3.014 1.525
H -3.089 1.688 0.023
H -2.556 0.650 1.367
H -2.616 0.005 -0.302

### COC(=O)c1noc([N+](=O)[O-])n1, C4H3N3O5

Vibrational wavenumbers, cm⁻¹: 24, 36, 95, 110, 148, 176, 225, 296, 308, 331, 477, 490, 574, 623, 652, 784, 812, 823, 841, 939, 985, 1018, 1046, 1186, 1212, 1254, 1291, 1376, 1420, 1477, 1498, 1506, 1519, 1618, 1633, 1818, 3073, 3159, 3195
Zero-point energy: 57.2 kcal/mol
Entropy at 298.15 K (vibrations below 60 cm^-1 counted as 60): 430.5 J/(mol K)
Rotational constants (GHz): 3.238, 0.468, 0.410

15
COC(=O)c1noc([N+](=O)[O-])n1 C4H3N3O5
C 0.207 -3.014 -1.471
O 0.058 -2.007 -0.456
C 0.134 -0.763 -0.912
O 0.309 -0.432 -2.050
C -0.031 0.224 0.198
N -0.239 -0.128 1.442
O -0.331 1.089 2.112
C -0.165 2.008 1.171
N -0.217 3.404 1.595
O -0.087 4.234 0.719
O -0.385 3.594 2.787
N 0.023 1.580 -0.022
H 1.175 -2.913 -1.954
H -0.581 -2.914 -2.211
H 0.131 -3.959 -0.948

### COC(=O)c1nocc1NC(=O)NCC(=O)NC1(C#N)CCCC1, C14H17N5O5

Vibrational wavenumbers, cm⁻¹: 9, 17, 30, 38, 60, 73, 80, 82, 97, 117, 122, 128, 149, 155, 158, 195, 218, 234, 245, 261, 293, 326, 346, 352, 357, 418, 423, 430, 454, 495, 534, 543, 567, 597, 611, 634, 655, 662, 693, 716, 757, 778, 789, 805, 813, 817, 823, 846, 853, 902, 938, 941, 964, 969, 977, 979, 1001, 1035, 1054, 1061, 1087, 1111, 1127, 1134, 1167, 1175, 1185, 1224, 1230, 1235, 1243, 1268, 1279, 1285, 1293, 1316, 1326, 1331, 1344, 1348, 1366, 1379, 1460, 1470, 1474, 1490, 1499, 1500, 1504, 1506, 1508, 1524, 1558, 1570, 1599, 1668, 1722, 1758, 1764, 2284, 3062, 3065, 3070, 3072, 3080, 3092, 3104, 3117, 3130, 3157, 3158, 3160, 3193, 3323, 3493, 3569, 3629
Zero-point energy: 202.2 kcal/mol
Entropy at 298.15 K (vibrations below 60 cm^-1 counted as 60): 674.5 J/(mol K)
Rotational constants (GHz): 0.434, 0.115, 0.109

41
COC(=O)c1nocc1NC(=O)NCC(=O)NC1(C#N)CCCC1 C14H17N5O5
C 1.913 4.589 4.783
O 1.029 3.457 4.745
C 1.321 2.560 3.821
O 2.254 2.642 3.048
C 0.397 1.412 3.792
N -0.582 1.250 4.652
O -1.195 0.080 4.293
C -0.577 -0.456 3.215
C 0.452 0.351 2.846
N 1.379 0.266 1.822
C 1.314 -0.693 0.852
O 0.477 -1.590 0.875
N 2.263 -0.587 -0.125
C 2.207 -1.463 -1.281
C 1.186 -0.965 -2.297
O 1.514 -0.368 -3.305
N -0.106 -1.207 -1.937
C -1.224 -0.522 -2.570
C -1.069 0.937 -2.423
N -0.973 2.079 -2.266
C -2.520 -1.018 -1.916
C -2.743 -2.404 -2.541
C -1.998 -2.375 -3.898
C -1.415 -0.963 -4.027
H 1.516 5.233 5.558
H 2.921 4.266 5.026
H 1.914 5.093 3.822
H -0.963 -1.381 2.837
H 2.071 1.000 1.810
H 2.723 0.300 -0.245
H 1.961 -2.464 -0.933
H 3.180 -1.470 -1.762
H -0.239 -1.529 -0.985
H -2.450 -1.026 -0.829
H -3.319 -0.332 -2.194
H -3.805 -2.607 -2.657
H -2.335 -3.183 -1.899
H -1.198 -3.112 -3.903
H -2.656 -2.606 -4.733
H -0.488 -0.910 -4.588
H -2.136 -0.284 -4.485

### COC(=O)c1nonc1C, C5H6N2O3

Vibrational wavenumbers, cm⁻¹: 42, 114, 139, 143, 156, 233, 267, 296, 340, 416, 507, 638, 666, 690, 804, 830, 898, 936, 996, 1019, 1068, 1073, 1170, 1186, 1228, 1338, 1426, 1439, 1476, 1487, 1493, 1498, 1506, 1537, 1609, 1783, 3067, 3071, 3141, 3156, 3164, 3191
Zero-point energy: 73.2 kcal/mol
Entropy at 298.15 K (vibrations below 60 cm^-1 counted as 60): 402.1 J/(mol K)
Rotational constants (GHz): 2.674, 0.987, 0.728

16
COC(=O)c1nonc1C C5H6N2O3
C 1.853 -1.114 -2.219
O 0.528 -0.844 -1.739
C 0.488 -0.265 -0.545
O 1.453 0.036 0.115
C -0.892 -0.015 -0.075
N -1.959 -0.329 -0.759
O -3.006 0.058 0.008
N -2.581 0.622 1.190
C -1.279 0.587 1.159
C -0.439 1.107 2.269
H 2.376 -1.766 -1.525
H 1.716 -1.598 -3.178
H 2.408 -0.186 -2.328
H -1.078 1.501 3.053
H 0.223 1.889 1.906
H 0.189 0.315 2.669

### COC(=O)c1nsc(Cl)n1, C4H3ClN2O2S

Vibrational wavenumbers, cm⁻¹: 24, 99, 125, 157, 193, 242, 271, 332, 346, 438, 535, 556, 644, 693, 798, 812, 853, 936, 1030, 1090, 1186, 1209, 1246, 1375, 1436, 1485, 1497, 1502, 1507, 1804, 3068, 3152, 3188
Zero-point energy: 48.4 kcal/mol
Entropy at 298.15 K (vibrations below 60 cm^-1 counted as 60): 407.3 J/(mol K)
Rotational constants (GHz): 2.659, 0.522, 0.438

13
COC(=O)c1nsc(Cl)n1 C4H3ClN2O2S
C 2.682 0.470 -0.260
O 1.354 0.049 -0.597
C 0.460 0.263 0.366
O 0.694 0.764 1.432
C -0.904 -0.206 -0.037
N -1.122 -0.754 -1.213
S -2.715 -1.139 -1.291
C -3.001 -0.531 0.288
Cl -4.532 -0.561 1.024
N -1.933 -0.056 0.850
H 3.288 0.230 -1.125
H 3.032 -0.065 0.619
H 2.698 1.537 -0.058

### COC(=O)c1nscc1[C@H](CCO)Nc1cnsc1, C11H13N3O3S2

Vibrational wavenumbers, cm⁻¹: 11, 29, 40, 43, 62, 84, 113, 117, 140, 164, 166, 184, 205, 218, 236, 270, 300, 343, 354, 370, 422, 457, 474, 495, 516, 542, 617, 640, 667, 687, 699, 737, 750, 795, 807, 818, 823, 827, 851, 878, 882, 887, 897, 936, 994, 1000, 1040, 1083, 1101, 1134, 1157, 1168, 1185, 1199, 1207, 1223, 1252, 1268, 1292, 1303, 1337, 1356, 1375, 1400, 1403, 1426, 1449, 1452, 1480, 1490, 1498, 1506, 1523, 1538, 1548, 1605, 1753, 3023, 3052, 3068, 3071, 3076, 3111, 3151, 3187, 3188, 3233, 3252, 3542, 3864
Zero-point energy: 151.7 kcal/mol
Entropy at 298.15 K (vibrations below 60 cm^-1 counted as 60): 592.3 J/(mol K)
Rotational constants (GHz): 0.332, 0.227, 0.206

32
COC(=O)c1nscc1[C@H](CCO)Nc1cnsc1 C11H13N3O3S2
C 2.244 3.797 1.025
O 1.588 2.755 1.759
C 1.074 1.792 1.006
O 1.165 1.769 -0.203
C 0.378 0.748 1.810
N 0.183 0.994 3.098
S -0.601 -0.262 3.777
C -0.699 -1.179 2.356
C -0.114 -0.502 1.315
C -0.043 -1.085 -0.082
C 1.388 -1.433 -0.491
C 1.420 -2.316 -1.718
O 0.779 -3.543 -1.378
N -0.660 -0.253 -1.101
C -2.038 -0.064 -1.048
C -2.686 1.020 -1.710
N -3.999 1.064 -1.641
S -4.533 -0.217 -0.762
C -2.984 -0.859 -0.446
H 3.070 3.389 0.450
H 1.541 4.281 0.353
H 2.601 4.492 1.776
H -1.162 -2.153 2.321
H -0.595 -2.025 -0.056
H 1.950 -0.519 -0.683
H 1.871 -1.959 0.335
H 0.898 -1.826 -2.541
H 2.457 -2.497 -2.013
H 0.669 -4.060 -2.176
H -0.154 0.616 -1.204
H -2.163 1.792 -2.260
H -2.845 -1.755 0.133